Effects of one substituent, computed (isolated molecules, 298.15 K, from a machine-learned potential, ±2 kJ/mol):

Bond dissociation enthalpy:

substituent: molecule; product; bond dissociation enthalpy (kJ/mol)
- carbamoyl: CC(=O)Nc1cccc(S(=O)(=O)NCC(N)=O)c1; CC(=O)Nc1[c]c(S(=O)(=O)NCC(N)=O)ccc1 + [H]; 462
- methyl: CCNS(=O)(=O)c1cccc(NC(C)=O)c1; CCNS(=O)(=O)c1[c]c(NC(C)=O)ccc1 + [H]; 474
- H: CNS(=O)(=O)c1cccc(NC(C)=O)c1; CNS(=O)(=O)c1[c]c(NC(C)=O)ccc1 + [H]; 475
- carboxy: CC(=O)Nc1cccc(S(=O)(=O)NCC(=O)O)c1; CC(=O)Nc1[c]c(S(=O)(=O)NCC(=O)O)ccc1 + [H]; 476
- methoxy: COCNS(=O)(=O)c1cccc(NC(C)=O)c1; COCNS(=O)(=O)c1[c]c(NC(C)=O)ccc1 + [H]; 480
- formyl: CC(=O)Nc1cccc(S(=O)(=O)NCC=O)c1; CC(=O)Nc1[c]c(S(=O)(=O)NCC=O)ccc1 + [H]; 480
- hydroxy: CC(=O)Nc1cccc(S(=O)(=O)NCO)c1; CC(=O)Nc1[c]c(S(=O)(=O)NCO)ccc1 + [H]; 481
- fluoro: CC(=O)Nc1cccc(S(=O)(=O)NCF)c1; CC(=O)Nc1[c]c(S(=O)(=O)NCF)ccc1 + [H]; 481

substituent: molecule; product; bond dissociation enthalpy (kJ/mol)
- dimethylamino: CN(C)CCCC[N+](=O)[O-]; CN(C)CCC[CH][N+](=O)[O-] + [H]; 394
- carbamoyl: NC(=O)CCCC[N+](=O)[O-]; NC(=O)CCC[CH][N+](=O)[O-] + [H]; 402
- vinyl: C=CCCCC[N+](=O)[O-]; C=CCCC[CH][N+](=O)[O-] + [H]; 404
- hydroxymethyl: O=[N+]([O-])CCCCCO; O=[N+]([O-])[CH]CCCCO + [H]; 405
- mercapto: O=[N+]([O-])CCCCS; O=[N+]([O-])[CH]CCCS + [H]; 405
- dimethoxyphosphoryl: COP(=O)(CCCC[N+](=O)[O-])OC; COP(=O)(CCC[CH][N+](=O)[O-])OC + [H]; 405
- trifluoromethyl: O=[N+]([O-])CCCCC(F)(F)F; O=[N+]([O-])[CH]CCCC(F)(F)F + [H]; 406
- bromo: O=[N+]([O-])CCCCBr; O=[N+]([O-])[CH]CCCBr + [H]; 406

Proton affinity:

substituent: molecule; product; proton affinity (kJ/mol)
- ethynyl: C#CCC(N)CNC(C)=O; C#CCC([NH3+])CNC(C)=O; 977
- H: CC(=O)NCC(C)N; CC(=O)NCC(C)[NH3+]; 977
- methyl: CCC(N)CNC(C)=O; CCC([NH3+])CNC(C)=O; 980
- methoxy: COCC(N)CNC(C)=O; COCC([NH3+])CNC(C)=O; 990
- acetyl: CC(=O)CC(N)CNC(C)=O; CC(=O)CC([NH3+])CNC(C)=O; 993
- methoxycarbonyl: COC(=O)CC(N)CNC(C)=O; COC(=O)CC([NH3+])CNC(C)=O; 994
- hydroxymethyl: CC(=O)NCC(N)CCO; CC(=O)NCC([NH3+])CCO; 1005
- benzyl: CC(=O)NCC(N)CCc1ccccc1; CC(=O)NCC([NH3+])CCc1ccccc1; 1007